**Reaction energies, calculated (gas phase, 298.15 K, from a machine-learned potential, ±0.03 eV)**

reaction: heat of reaction (eV) | ΔG (eV) | log10 K
CC(C)(C)c1ccc(O)nc1 + ClCl (chlorine) ⇌ CC(C)(C)c1cnc(O)c(Cl)c1 + Cl (hydrogen chloride): -1.193 | -1.167 | 19.7
CC(C)(C)c1ccc(O)nc1 + C (methane) ⇌ CC (ethane) + CC(C)c1ccc(O)nc1: 0.148 | 0.077 | -1.3
CC(C)(C)c1ccc(O)nc1 + ClCl (chlorine) ⇌ CC(C)(C)c1cnc(O)cc1Cl + Cl (hydrogen chloride): -1.148 | -1.109 | 18.7
CC(C)(C)c1ccc(O)nc1 + O[N+](=O)[O-] (nitric acid) ⇌ CC(C)(C)c1cnc(O)cc1[N+](=O)[O-] + O (water): -0.976 | -0.912 | 15.4
CN(C)c1c[nH]c(=O)nc1N + O[N+](=O)[O-] (nitric acid) ⇌ CN(C)c1c(N)nc(=O)[nH]c1[N+](=O)[O-] + O (water): -0.962 | -0.909 | 15.4
CN(C)c1c[nH]c(=O)nc1N + ClCl (chlorine) ⇌ CN(C)c1c(N)nc(=O)[nH]c1Cl + Cl (hydrogen chloride): -1.185 | -1.200 | 20.3
CN(C)c1c[nH]c(=O)nc1N + ClCl (chlorine) ⇌ CN(CCl)c1c[nH]c(=O)nc1N + Cl (hydrogen chloride): -1.435 | -1.424 | 24.1